Electron affinities of radicals (calculated, isolated molecules, 298.15 K, machine-learned potential, ±2 kJ/mol)

| radical | anion | electron affinity (kJ/mol) |
| --- | --- | --- |
| [C]#Cc1ccc(C#C)[nH]1 | [C-]#Cc1ccc(C#C)[nH]1 | 291 |
| C#CC1=CC=C(C#C)[N]1 | C#Cc1ccc(C#C)[n-]1 | 261 |
| [C]#Cc1ccc(C#N)[nH]1 | [C-]#Cc1ccc(C#N)[nH]1 | 337 |
| C#CC1=CC=C(C#N)[N]1 | C#Cc1ccc(C#N)[n-]1 | 318 |
| [C]#Cc1ccc(C(N)=O)[nH]1 | [C-]#Cc1ccc(C(N)=O)[nH]1 | 306 |
| C#CC1=CC=C(C(N)=O)[N]1 | C#Cc1ccc(C(N)=O)[n-]1 | 287 |
| [C]#Cc1ccc(C2CC2)[nH]1 | [C-]#Cc1ccc(C2CC2)[nH]1 | 255 |
| C#CC1=CC=C(C2CC2)[N]1 | C#Cc1ccc(C2CC2)[n-]1 | 220 |
| [C]#Cc1ccc(C=O)[nH]1 | [C-]#Cc1ccc(C=O)[nH]1 | 331 |
| C#CC1=CC=C(C=O)[N]1 | C#Cc1ccc(C=O)[n-]1 | 303 |
| [C]#Cc1ccc(Cl)[nH]1 | [C-]#Cc1ccc(Cl)[nH]1 | 285 |
| C#CC1=CC=C(Cl)[N]1 | C#Cc1ccc(Cl)[n-]1 | 260 |
| [C]#Cc1ccc(NC(C)=O)[nH]1 | [C-]#Cc1ccc(NC(C)=O)[nH]1 | 248 |
| C#Cc1ccc([N]C(C)=O)[nH]1 | C#Cc1ccc([N-]C(C)=O)[nH]1 | 239 |
| C#Cc1ccc(NC([CH2])=O)[nH]1 | C#Cc1ccc(NC([CH2-])=O)[nH]1 | 214 |
| C#CC1=CC=C(NC(C)=O)[N]1 | C#Cc1ccc(NC(C)=O)[n-]1 | 238 |
| [C]#Cc1ccc(O)[nH]1 | [C-]#Cc1ccc(O)[nH]1 | 246 |
| C#Cc1ccc([O])[nH]1 | C#Cc1ccc([O-])[nH]1 | 176 |
| C#CC1=CC=C(O)[N]1 | C#Cc1ccc(O)[n-]1 | 206 |
| [C]#Cc1ccc([N+](=O)[O-])[nH]1 | [C-]#Cc1ccc([N+](=O)[O-])[nH]1 | 358 |
| C#CC1=CC=C([N+](=O)[O-])[N]1 | C#Cc1ccc([N+](=O)[O-])[n-]1 | 337 |
| C=CC1=CC=C(C(=O)OC)[N]1 | C=Cc1ccc(C(=O)OC)[n-]1 | 263 |
| [CH2]C(=O)c1ccc(C=C)[nH]1 | C=Cc1ccc(C([CH2-])=O)[nH]1 | 210 |
| C=CC1=CC=C(C(C)=O)[N]1 | C=Cc1ccc(C(C)=O)[n-]1 | 265 |
| C=CC1=CC=C(C2CC2)[N]1 | C=Cc1ccc(C2CC2)[n-]1 | 195 |